## Geometry, computed (isolated molecules, Å, at the energy minimum)

29
C7H14F3N5
F 2.3099 0.8892 2.0561
N 1.4665 -0.2142 -0.8796
C 1.0669 0.3458 2.1659
N -0.4075 2.0115 -0.6550
H -1.8700 -2.9050 0.4882
F 0.5779 0.8464 3.3068
C -1.3908 -1.9675 0.7700
H -0.9717 2.3218 1.3941
H -1.7974 0.4648 -0.3366
H -0.0939 0.1461 -2.6299
H 2.4573 1.3146 -0.0129
F 1.2517 -0.9645 2.3136
H 1.8539 1.6179 -1.4936
H 0.3953 -2.3107 -0.3520
H -1.1475 2.6742 -0.8464
H -0.9035 -2.1105 1.7318
C -1.0675 -1.3934 -1.7255
C -0.3946 -1.5603 -0.3023
C 0.2186 -0.1641 -0.1334
H -2.1190 -1.6722 -1.6522
N 2.3221 0.9180 -0.9360
H 0.7296 2.6721 1.0148
C -0.1109 2.0116 0.7963
H 2.0181 -1.0088 -0.5936
N 0.2134 0.5992 1.1083
H -0.5991 -2.0232 -2.4767
N -0.9841 0.0337 -2.1549
H -2.1744 -1.2207 0.8966
C -0.8495 0.6480 -0.8620

Structure: C[C@H]1CN[C@@H]2NCN(C(F)(F)F)[C@]21NN